# Enthalpies of isomers of C9H8F3NO4 (calculated, gas phase, 298.15 K, from a machine-learned potential, ±3 kJ/mol)

| isomer | enthalpy above the lowest of these (kJ/mol) |
| --- | --- |
| O=[N+]([O-])C(O)(O)Cc1ccc(C(F)(F)F)cc1 | 66.8 |
| COc1ccc(N(OC(F)(F)F)C(=O)O)cc1 | 0.0 |
| O=[N+]([O-])c1ccc(COCOC(F)(F)F)cc1 | 152.9 |
| O=[N+]([O-])c1ccc(CC(O)(O)C(F)(F)F)cc1 | 82.9 |
| O=C(O)[C@H](NOc1ccccc1)OC(F)(F)F | 0.5 |
| O=[N+]([O-])CC(O)(O)c1ccc(C(F)(F)F)cc1 | 80.5 |